# Vibrations, computed (gas phase, harmonic)

## CCOC(=O)CO, C4H8O3

Harmonic vibrations (cm^-1): 58, 94, 136, 159, 262, 319, 364, 372, 465, 589, 724, 816, 896, 951, 1048, 1066, 1134, 1149, 1189, 1260, 1274, 1308, 1326, 1404, 1435, 1483, 1496, 1505, 1508, 1528, 1789, 3039, 3055, 3072, 3076, 3117, 3136, 3145, 3752
Zero-point energy: 77.9 kcal/mol
Entropy at 298.15 K (vibrations below 60 cm^-1 counted as 60): 370.6 J/(mol K)
Rotational constants (GHz): 8.415, 1.290, 1.143

## O=C(Nc1nc(NO)ns1)[C@H]1CC[C@H]([N+](=O)[O-])C[C@@H]1C(F)(F)F, C10H12F3N5O4S

Harmonic vibrations (cm^-1): 14, 20, 28, 40, 54, 75, 86, 99, 122, 131, 154, 170, 180, 213, 235, 244, 253, 289, 297, 308, 313, 345, 356, 373, 428, 470, 479, 515, 536, 542, 567, 587, 591, 622, 654, 692, 718, 726, 751, 759, 769, 800, 806, 824, 869, 876, 899, 926, 961, 987, 1024, 1036, 1056, 1071, 1096, 1113, 1120, 1137, 1155, 1183, 1191, 1231, 1261, 1281, 1287, 1301, 1309, 1322, 1326, 1342, 1355, 1372, 1388, 1393, 1408, 1410, 1413, 1429, 1480, 1498, 1503, 1513, 1516, 1563, 1612, 1614, 1750, 3044, 3051, 3054, 3063, 3070, 3098, 3103, 3114, 3126, 3568, 3626, 3824
Zero-point energy: 158.0 kcal/mol
Entropy at 298.15 K (vibrations below 60 cm^-1 counted as 60): 638.7 J/(mol K)
Rotational constants (GHz): 0.583, 0.098, 0.091

## O=C(Nc1nc(NO)ns1)[C@H]1CC[C@@H]([N+](=O)[O-])C[C@H]1C(F)(F)F, C10H12F3N5O4S

Harmonic vibrations (cm^-1): 15, 28, 33, 39, 62, 83, 91, 106, 116, 120, 154, 179, 208, 226, 238, 252, 268, 285, 298, 317, 339, 352, 379, 390, 423, 456, 476, 508, 536, 549, 576, 597, 608, 632, 675, 683, 702, 713, 754, 776, 779, 801, 826, 840, 872, 875, 910, 931, 949, 962, 981, 1020, 1041, 1075, 1086, 1115, 1116, 1156, 1160, 1183, 1192, 1214, 1252, 1283, 1300, 1307, 1309, 1331, 1338, 1354, 1374, 1382, 1385, 1391, 1412, 1416, 1424, 1430, 1471, 1485, 1491, 1495, 1510, 1554, 1604, 1611, 1742, 3035, 3043, 3071, 3073, 3078, 3082, 3096, 3134, 3142, 3554, 3623, 3829
Zero-point energy: 158.3 kcal/mol
Entropy at 298.15 K (vibrations below 60 cm^-1 counted as 60): 632.7 J/(mol K)
Rotational constants (GHz): 0.446, 0.123, 0.109